## Geometry of CN(C)/C=C/C(=O)CC(F)F, C7H11F2NO (calculated, gas phase, Å, at the energy minimum)

22
CN(C)/C=C/C(=O)CC(F)F C7H11F2NO
C -0.5903 -0.5634 1.3643
H 0.4037 0.3292 -2.8362
F -0.8127 -3.5102 1.4477
H 0.6598 2.0550 -3.1611
H -0.7378 1.5324 -2.2124
O 0.1599 -0.4329 2.3235
F -2.6938 -3.3448 2.5473
C -1.8461 -1.4081 1.5262
H 2.8620 2.1541 -0.3570
H -2.5569 -0.8391 2.1267
H -2.3120 -1.6505 0.5727
N 1.0931 1.4869 -1.2157
C 0.3126 1.3374 -2.4226
H 1.4029 0.9290 0.7415
H -0.9786 -2.5358 3.1734
H 2.3861 3.0056 -1.8317
C -0.3729 0.0515 0.0682
H -1.0770 -0.1401 -0.7266
C -1.5379 -2.6864 2.2545
C 2.4275 2.0323 -1.3451
H 3.0737 1.3758 -1.9329
C 0.7346 0.8223 -0.1049

Rotational constants (GHz): 2.846, 0.387, 0.372